Reaction energies, computed (isolated molecules, 298.15 K, machine-learned potential, ±0.6 kcal/mol)

{"reaction": "COC(=O)OCCF + water, O -> methanol, CO + O=C(O)OCCF", "delta_h_kcal_per_mol": 4.7, "delta_g_kcal_per_mol": 3.6, "log10_k": -2.7}
{"reaction": "COC(=O)OCCF + chlorine, ClCl -> COC(=O)OCC(F)Cl + hydrogen chloride, Cl", "delta_h_kcal_per_mol": -30.3, "delta_g_kcal_per_mol": -29.7, "log10_k": 21.8}
{"reaction": "COC(=O)OCCF + water, O -> COC(=O)O + OCCF", "delta_h_kcal_per_mol": 2.2, "delta_g_kcal_per_mol": 1.0, "log10_k": -0.7}
{"reaction": "COC(=O)OCCF + chlorine, ClCl -> COC(=O)OC(Cl)CF + hydrogen chloride, Cl", "delta_h_kcal_per_mol": -29.4, "delta_g_kcal_per_mol": -28.8, "log10_k": 21.1}
{"reaction": "COC(=O)OCCF + methane, C -> CCF + dimethyl carbonate, COC(=O)OC", "delta_h_kcal_per_mol": 3.1, "delta_g_kcal_per_mol": 1.4, "log10_k": -1.0}
{"reaction": "COC(=O)OCCF + methane, C -> CCOC(=O)OC + fluoromethane, CF", "delta_h_kcal_per_mol": 3.9, "delta_g_kcal_per_mol": 2.5, "log10_k": -1.8}
{"reaction": "COC(=O)OCCN + chlorine, ClCl -> COC(=O)OC(Cl)CN + hydrogen chloride, Cl", "delta_h_kcal_per_mol": -31.0, "delta_g_kcal_per_mol": -30.3, "log10_k": 22.2}
{"reaction": "COC(=O)OCCN + methane, C -> ethylamine, CCN + dimethyl carbonate, COC(=O)OC", "delta_h_kcal_per_mol": 6.0, "delta_g_kcal_per_mol": 4.3, "log10_k": -3.1}
{"reaction": "COC(=O)OCCN + water, O -> COC(=O)O + ethanolamine, NCCO", "delta_h_kcal_per_mol": 2.7, "delta_g_kcal_per_mol": 1.7, "log10_k": -1.3}
{"reaction": "COC(=O)OCCN + water, O -> methanol, CO + NCCOC(=O)O", "delta_h_kcal_per_mol": 4.6, "delta_g_kcal_per_mol": 3.5, "log10_k": -2.5}
{"reaction": "COC(=O)OCCN + methane, C -> CCOC(=O)OC + methylamine, CN", "delta_h_kcal_per_mol": 4.8, "delta_g_kcal_per_mol": 2.7, "log10_k": -2.0}
{"reaction": "COC(=O)OCCN + chlorine, ClCl -> NCCOC(=O)OCCl + hydrogen chloride, Cl", "delta_h_kcal_per_mol": -28.2, "delta_g_kcal_per_mol": -27.5, "log10_k": 20.1}